## Computed proton affinities (gas phase, 298.15 K, machine-learned potential, ±3 kJ/mol)

### O=S(=O)(NC1(Cl)CCCC(Br)C1)C1CNNC1

ion formed	atom	proton affinity (kJ/mol)
O=S(=O)(NC1(Cl)CCCC(Br)C1)C1CN[NH2+]C1	N	908.3
O=S(=[OH+])(NC1(Cl)CCCC(Br)C1)C1CNNC1	O	814.0

### O=S(=O)(NC12CCNC1CNCN2)c1ccccc1

ion formed	atom	proton affinity (kJ/mol)
O=S(=O)(NC12CC[NH2+]C1CNCN2)c1ccccc1	N	977.3
O=S(=O)(NC12CCNC1C[NH2+]CN2)c1ccccc1	N	976.2
O=S(=O)(NC12CCNC1CNC[NH2+]2)c1ccccc1	N	971.0